# Bond lengths and angles, calculated (isolated molecules, atoms numbered as in the SMILES, hydrogens last)

## CC(=O)c1cccc(/C=C/P(C)C)c1

{"bond": "C1-C2", "length_angstrom": 1.508}
{"bond": "C2=O3", "length_angstrom": 1.215}
{"bond": "C2-C4", "length_angstrom": 1.496}
{"bond": "C4:C5", "length_angstrom": 1.399}
{"bond": "C5:C6", "length_angstrom": 1.385}
{"bond": "C6:C7", "length_angstrom": 1.392}
{"bond": "C7:C8", "length_angstrom": 1.396}
{"bond": "C8-C9", "length_angstrom": 1.468}
{"bond": "C9=C10", "length_angstrom": 1.341}
{"bond": "C10-P11", "length_angstrom": 1.812}
{"bond": "P11-C12", "length_angstrom": 1.839}
{"bond": "P11-C13", "length_angstrom": 1.840}
{"bond": "C8:C14", "length_angstrom": 1.399}
{"bond": "C14:C4", "length_angstrom": 1.391}

{"angle": "C1-C2-O3", "value_degrees": 120.8}
{"angle": "C1-C2-C4", "value_degrees": 118.7}
{"angle": "O3-C2-C4", "value_degrees": 120.4}
{"angle": "C2-C4-C5", "value_degrees": 118.3}
{"angle": "C2-C4-C14", "value_degrees": 121.9}
{"angle": "C5-C4-C14", "value_degrees": 119.8}
{"angle": "C4-C5-C6", "value_degrees": 119.8}
{"angle": "C5-C6-C7", "value_degrees": 120.0}
{"angle": "C6-C7-C8", "value_degrees": 121.1}
{"angle": "C7-C8-C9", "value_degrees": 118.8}
{"angle": "C7-C8-C14", "value_degrees": 118.3}
{"angle": "C9-C8-C14", "value_degrees": 122.9}
{"angle": "C8-C9-C10", "value_degrees": 127.1}
{"angle": "C9-C10-P11", "value_degrees": 121.3}

## CC(=O)N[C@]1(N(/C=N\O)P(C)C)CCCC[C@@H]1C(=O)O

{"bond": "C1-C2", "length_angstrom": 1.507}
{"bond": "C2=O3", "length_angstrom": 1.219}
{"bond": "C2-N4", "length_angstrom": 1.366}
{"bond": "N4-C5", "length_angstrom": 1.451}
{"bond": "C5-N6", "length_angstrom": 1.491}
{"bond": "N6-C7", "length_angstrom": 1.419}
{"bond": "C7=N8", "length_angstrom": 1.281}
{"bond": "N8-O9", "length_angstrom": 1.370}
{"bond": "N6-P10", "length_angstrom": 1.741}
{"bond": "P10-C11", "length_angstrom": 1.836}
{"bond": "P10-C12", "length_angstrom": 1.827}
{"bond": "C5-C13", "length_angstrom": 1.535}
{"bond": "C13-C14", "length_angstrom": 1.522}
{"bond": "C14-C15", "length_angstrom": 1.523}
{"bond": "C15-C16", "length_angstrom": 1.522}
{"bond": "C16-C17", "length_angstrom": 1.537}
{"bond": "C17-C18", "length_angstrom": 1.507}
{"bond": "C18=O19", "length_angstrom": 1.202}
{"bond": "C18-O20", "length_angstrom": 1.356}
{"bond": "C17-C5", "length_angstrom": 1.556}

{"angle": "C1-C2-O3", "value_degrees": 121.8}
{"angle": "C1-C2-N4", "value_degrees": 114.6}
{"angle": "O3-C2-N4", "value_degrees": 123.6}
{"angle": "C2-N4-C5", "value_degrees": 125.4}
{"angle": "N4-C5-N6", "value_degrees": 108.6}
{"angle": "N4-C5-C13", "value_degrees": 111.4}
{"angle": "N4-C5-C17", "value_degrees": 108.5}
{"angle": "N6-C5-C13", "value_degrees": 109.6}
{"angle": "N6-C5-C17", "value_degrees": 112.3}
{"angle": "C13-C5-C17", "value_degrees": 106.5}
{"angle": "C5-N6-C7", "value_degrees": 116.7}
{"angle": "C5-N6-P10", "value_degrees": 119.8}
{"angle": "C7-N6-P10", "value_degrees": 115.9}
{"angle": "N6-C7-N8", "value_degrees": 124.6}

## CP(C)CNC(=O)[C@H](N)CN

{"bond": "C1-P2", "length_angstrom": 1.833}
{"bond": "P2-C3", "length_angstrom": 1.838}
{"bond": "P2-C4", "length_angstrom": 1.856}
{"bond": "C4-N5", "length_angstrom": 1.443}
{"bond": "N5-C6", "length_angstrom": 1.346}
{"bond": "C6=O7", "length_angstrom": 1.225}
{"bond": "C6-C8", "length_angstrom": 1.532}
{"bond": "C8-N9", "length_angstrom": 1.462}
{"bond": "C8-C10", "length_angstrom": 1.525}
{"bond": "C10-N11", "length_angstrom": 1.463}

{"angle": "C1-P2-C3", "value_degrees": 99.1}
{"angle": "C1-P2-C4", "value_degrees": 99.9}
{"angle": "C3-P2-C4", "value_degrees": 99.8}
{"angle": "P2-C4-N5", "value_degrees": 116.3}
{"angle": "C4-N5-C6", "value_degrees": 122.4}
{"angle": "N5-C6-O7", "value_degrees": 124.2}
{"angle": "N5-C6-C8", "value_degrees": 114.4}
{"angle": "O7-C6-C8", "value_degrees": 121.4}
{"angle": "C6-C8-N9", "value_degrees": 110.5}
{"angle": "C6-C8-C10", "value_degrees": 109.0}
{"angle": "N9-C8-C10", "value_degrees": 113.7}
{"angle": "C8-C10-N11", "value_degrees": 108.6}

## C=CC(C=C)O/C=C/C1CCC1

{"bond": "C1=C2", "length_angstrom": 1.330}
{"bond": "C2-C3", "length_angstrom": 1.506}
{"bond": "C3-C4", "length_angstrom": 1.499}
{"bond": "C4=C5", "length_angstrom": 1.330}
{"bond": "C3-O6", "length_angstrom": 1.422}
{"bond": "O6-C7", "length_angstrom": 1.360}
{"bond": "C7=C8", "length_angstrom": 1.335}
{"bond": "C8-C9", "length_angstrom": 1.486}
{"bond": "C9-C10", "length_angstrom": 1.550}
{"bond": "C10-C11", "length_angstrom": 1.543}
{"bond": "C11-C12", "length_angstrom": 1.543}
{"bond": "C12-C9", "length_angstrom": 1.551}

{"angle": "C1-C2-C3", "value_degrees": 124.8}
{"angle": "C2-C3-C4", "value_degrees": 110.1}
{"angle": "C2-C3-O6", "value_degrees": 112.7}
{"angle": "C4-C3-O6", "value_degrees": 106.6}
{"angle": "C3-C4-C5", "value_degrees": 123.4}
{"angle": "C3-O6-C7", "value_degrees": 117.3}
{"angle": "O6-C7-C8", "value_degrees": 128.5}
{"angle": "C7-C8-C9", "value_degrees": 122.2}
{"angle": "C8-C9-C10", "value_degrees": 119.1}
{"angle": "C8-C9-C12", "value_degrees": 119.0}
{"angle": "C10-C9-C12", "value_degrees": 87.4}
{"angle": "C9-C10-C11", "value_degrees": 88.4}
{"angle": "C10-C11-C12", "value_degrees": 87.9}
{"angle": "C11-C12-C9", "value_degrees": 88.4}